**Computed effects of one substituent (isolated molecules, 298.15 K, machine-learned potential, ±2 kJ/mol)**

Bond dissociation enthalpy:

substituent: molecule; product; bond dissociation enthalpy (kJ/mol)
- isopropyl: CC(C)c1cc2cccc(C(=O)O)c2[nH]1; CC(C)c1cc2cc[c]c(C(=O)O)c2[nH]1 + [H]; 476.9
- hydroxymethyl: O=C(O)c1cccc2cc(CO)[nH]c12; O=C(O)c1[c]ccc2cc(CO)[nH]c12 + [H]; 477.7
- methyl: Cc1cc2cccc(C(=O)O)c2[nH]1; Cc1cc2cc[c]c(C(=O)O)c2[nH]1 + [H]; 477.7
- formyl: O=Cc1cc2cccc(C(=O)O)c2[nH]1; O=Cc1cc2cc[c]c(C(=O)O)c2[nH]1 + [H]; 477.8
- ethynyl: C#Cc1cc2cccc(C(=O)O)c2[nH]1; C#Cc1cc2cc[c]c(C(=O)O)c2[nH]1 + [H]; 477.8

- acetyl: CC(=O)CN(C)C(=O)CN; [CH2]C(C)=O + C[N]C(=O)CN; 352.7
- methoxycarbonyl: COC(=O)CN(C)C(=O)CN; [CH2]C(=O)OC + C[N]C(=O)CN; 358.1
- aminomethyl: CN(CCN)C(=O)CN; C[N]C(=O)CN + [CH2]CN; 379.2
- nitro: CN(C[N+](=O)[O-])C(=O)CN; C[N]C(=O)CN + [CH2][N+](=O)[O-]; 382.0
- hydroxymethyl: CN(CCO)C(=O)CN; C[N]C(=O)CN + [CH2]CO; 382.5

Oxidation of the C(=O)-H group with hydrogen peroxide with OO:

substituent: molecule; product; reaction enthalpy (kJ/mol)
- amino: NCN(C=O)Cc1ccc(F)cc1; NCN(Cc1ccc(F)cc1)C(=O)O + O; -346.6
- chloromethyl: O=CN(CCCl)Cc1ccc(F)cc1; O=C(O)N(CCCl)Cc1ccc(F)cc1 + O; -343.5
- carboxy: O=CN(CC(=O)O)Cc1ccc(F)cc1; O=C(O)CN(Cc1ccc(F)cc1)C(=O)O + O; -343.5
- oxiranyl: O=CN(Cc1ccc(F)cc1)CC1CO1; O=C(O)N(Cc1ccc(F)cc1)CC1CO1 + O; -342.8
- H: CN(C=O)Cc1ccc(F)cc1; CN(Cc1ccc(F)cc1)C(=O)O + O; -342.5